Calculated electron affinities of radicals (gas phase, 298.15 K, machine-learned potential, ±3 kJ/mol)

{"radical": "CC(C[Si](C)(C)C)OC(=O)[CH]Cc1ccccc1", "anion": "CC(C[Si](C)(C)C)OC(=O)[CH-]Cc1ccccc1", "electron_affinity_kj_per_mol": 186}
{"radical": "CC(C[Si](C)(C)C)OC(=O)[CH]OC(F)(F)F", "anion": "CC(C[Si](C)(C)C)OC(=O)[CH-]OC(F)(F)F", "electron_affinity_kj_per_mol": 216}